Reaction energies, computed (isolated molecules, 298.15 K, ±2 to 6 kJ/mol):

| reaction | heat of reaction (kJ/mol) | Gibbs energy of reaction (kJ/mol) |
| --- | --- | --- |
| CC(C)CNS(=O)(=O)CS(C)(=O)=O + ClCl = CC(C)C(Cl)NS(=O)(=O)CS(C)(=O)=O + Cl | -135.7 | -130.3 |
| CC(C)CNS(=O)(=O)CS(C)(=O)=O + C = CC + CCCNS(=O)(=O)CS(C)(=O)=O | 19.5 | 14.5 |
| CC(C)CNS(=O)(=O)CS(C)(=O)=O + ClCl = CC(C)(Cl)CNS(=O)(=O)CS(C)(=O)=O + Cl | -138.4 | -133.3 |
| CC(=O)OCC(=O)CS + O = CC(=O)OCC(O)(O)CS | -41.0 | 12.5 |
| CC(=O)OCC(=O)CS + C = CC(=O)COC(C)=O + CS | 7.3 | -3.2 |
| CC(=O)OCC(=O)CS + ClCl = CC(=O)OC(Cl)C(=O)CS + Cl | -111.3 | -106.0 |
| CC(=O)OCC(=O)CS + O = CC(=O)O + O=C(CO)CS | 5.6 | -0.7 |
| CC(=O)OCC(=O)CS + [H][H] = CC(=O)OCC(O)CS | -80.2 | -39.4 |
| CC(=O)OCC(=O)CS + C#N = CC(=O)OCC(O)(C#N)CS | -52.5 | -4.4 |
| CC(=O)OCC(=O)CS + CN = CN=C(CS)COC(C)=O + O | -7.4 | -0.8 |
| CC(=O)OCC(=O)CS + ClCl = CC(=O)OCC(=O)C(S)Cl + Cl | -108.2 | -104.3 |
| N#Cn1nnnc1CCC1SCCCOC2c3cnccc3NC12 + O[N+](=O)[O-] = N#Cn1nnnc1CCC1SCCCOC2c3cncc([N+](=O)[O-])c3NC12 + O | -138.0 | -130.2 |
| N#Cn1nnnc1CCC1SCCCOC2c3cnccc3NC12 + ClCl = N#Cn1nnnc1CCC1SCCC(Cl)OC2c3cnccc3NC12 + Cl | -150.5 | -147.3 |
| N#Cn1nnnc1CCC1SCCCOC2c3cnccc3NC12 + ClCl = N#Cn1nnnc1CCC1SCCCOC2c3c(ccnc3Cl)NC12 + Cl | -138.8 | -134.8 |
| N#Cn1nnnc1CCC1SCCCOC2c3cnccc3NC12 + C = CCC1SCCCOC2c3cnccc3NC12 + Cc1nnnn1C#N | 10.7 | -8.3 |
| N#Cn1nnnc1CCC1SCCCOC2c3cnccc3NC12 + O = NC(=O)n1nnnc1CCC1SCCCOC2c3cnccc3NC12 | -178.3 | -129.2 |
| N#Cn1nnnc1CCC1SCCCOC2c3cnccc3NC12 + O[N+](=O)[O-] = N#Cn1nnnc1CCC1SCCCOC2c3cnc([N+](=O)[O-])cc3NC12 + O | -129.1 | -123.9 |
| N#Cn1nnnc1CCC1SCCCOC2c3cnccc3NC12 + ClCl = N#Cn1nnnc1C(Cl)CC1SCCCOC2c3cnccc3NC12 + Cl | -99.9 | -98.0 |
| N#Cn1nnnc1CCC1SCCCOC2c3cnccc3NC12 + C = CC1SCCCOC2c3cnccc3NC12 + CCc1nnnn1C#N | 10.1 | -7.9 |
| C=CSC(C=C)c1ccc([N+](=O)[O-])cc1 + O = C=CC(SC(C)O)c1ccc([N+](=O)[O-])cc1 | -57.6 | -9.6 |
| C=CSC(C=C)c1ccc([N+](=O)[O-])cc1 + C=CC=C = C=CSC(c1ccc([N+](=O)[O-])cc1)C1CC=CCC1 | -170.5 | -107.0 |
| C=CSC(C=C)c1ccc([N+](=O)[O-])cc1 + Cl = C=CSC(CCCl)c1ccc([N+](=O)[O-])cc1 | -67.0 | -20.6 |
| C=CSC(C=C)c1ccc([N+](=O)[O-])cc1 + O = C=CSC(c1ccc([N+](=O)[O-])cc1)C(C)O | -54.0 | -6.6 |
| C=CSC(C=C)c1ccc([N+](=O)[O-])cc1 + BrBr = C=CC(SC(Br)CBr)c1ccc([N+](=O)[O-])cc1 | -116.1 | -64.3 |
| C=CSC(C=C)c1ccc([N+](=O)[O-])cc1 + ClCl = C=CSC(Cl)(C=C)c1ccc([N+](=O)[O-])cc1 + Cl | -111.6 | -106.7 |
| C=CSC(C=C)c1ccc([N+](=O)[O-])cc1 + OO = C=CC(c1ccc([N+](=O)[O-])cc1)S(=O)C=C + O | -213.8 | -205.8 |
| C=CSC(C=C)c1ccc([N+](=O)[O-])cc1 + Br = C=CC(SCCBr)c1ccc([N+](=O)[O-])cc1 | -69.7 | -21.6 |
| c1n[nH]c2c1CCCC2 + ClCl = Clc1n[nH]c2c1CCCC2 + Cl | -121.7 | -119.9 |
| c1n[nH]c2c1CCCC2 + ClCl = ClC1CCc2[nH]ncc2C1 + Cl | -131.5 | -129.3 |
| c1n[nH]c2c1CCCC2 + O[N+](=O)[O-] = O=[N+]([O-])c1n[nH]c2c1CCCC2 + O | -119.4 | -113.7 |
| c1n[nH]c2c1CCCC2 + ClCl = ClC1CCCc2cn[nH]c21 + Cl | -126.8 | -124.7 |
| OC(c1ccoc1)n1nnc(C(F)F)n1 = O=C(c1ccoc1)n1nnc(C(F)F)n1 + [H][H] | 56.2 | 21.5 |
| OC(c1ccoc1)n1nnc(C(F)F)n1 + ClCl = OC(c1ccoc1)n1nnc(C(F)(F)Cl)n1 + Cl | -111.4 | -106.5 |
| OC(c1ccoc1)n1nnc(C(F)F)n1 + C = Cc1ccoc1 + OCn1nnc(C(F)F)n1 | 18.6 | 6.9 |
| OC(c1ccoc1)n1nnc(C(F)F)n1 + O[N+](=O)[O-] = O=[N+]([O-])c1occc1C(O)n1nnc(C(F)F)n1 + O | -100.8 | -89.3 |
| OC(c1ccoc1)n1nnc(C(F)F)n1 + C = Cc1nnn(C(O)c2ccoc2)n1 + FCF | -3.1 | -12.6 |
| OC(c1ccoc1)n1nnc(C(F)F)n1 + O[N+](=O)[O-] = O=[N+]([O-])c1cocc1C(O)n1nnc(C(F)F)n1 + O | -109.1 | -99.7 |
| OC(c1ccoc1)n1nnc(C(F)F)n1 + ClCl = OC(c1ccoc1Cl)n1nnc(C(F)F)n1 + Cl | -109.6 | -106.0 |
| OC(c1ccoc1)n1nnc(C(F)F)n1 + ClCl = OC(Cl)(c1ccoc1)n1nnc(C(F)F)n1 + Cl | -116.8 | -111.7 |
| CSc1ccc2ccc(N)cc2n1 + ClCl = CSc1cc(Cl)c2ccc(N)cc2n1 + Cl | -123.8 | -121.5 |
| CSc1ccc2ccc(N)cc2n1 + ClCl = CSc1ccc2ccc(N)c(Cl)c2n1 + Cl | -124.0 | -120.9 |
| CSc1ccc2ccc(N)cc2n1 + O[N+](=O)[O-] = CSc1cc([N+](=O)[O-])c2ccc(N)cc2n1 + O | -107.9 | -102.1 |
| CSc1ccc2ccc(N)cc2n1 + OO = CS(=O)c1ccc2ccc(N)cc2n1 + O | -201.2 | -194.6 |
| CSc1ccc2ccc(N)cc2n1 + O[N+](=O)[O-] = CSc1ccc2cc([N+](=O)[O-])c(N)cc2n1 + O | -128.4 | -120.8 |
| CSc1ccc2ccc(N)cc2n1 + ClCl = Nc1ccc2ccc(SCCl)nc2c1 + Cl | -109.5 | -105.3 |
| CC(=O)OC1CCC(S(C)(=O)=O)CC1 + C = CC + CS(=O)(=O)C1CCC(OC=O)CC1 | 41.9 | 40.9 |
| CC(=O)OC1CCC(S(C)(=O)=O)CC1 + ClCl = CC(=O)OC1CCC(S(=O)(=O)CCl)CC1 + Cl | -98.4 | -94.0 |
| CC(=O)OC1CCC(S(C)(=O)=O)CC1 + ClCl = CC(=O)OC1CCC(Cl)(S(C)(=O)=O)CC1 + Cl | -122.4 | -117.2 |
| CC(=O)OC1CCC(S(C)(=O)=O)CC1 + O = CC(=O)O + CS(=O)(=O)C1CCC(O)CC1 | 16.3 | 10.3 |